# Calculated isomers (isolated molecules, 298.15 K, ±0.4 kcal/mol)

## C7H9N

| isomer | enthalpy above the lowest of these (kcal/mol) |
| --- | --- |
| CNc1ccccc1 | 0.0 |
| N#CC/C=C/C1CC1 | 35.3 |
| C#CC1=CCC[C@@H]1N | 45.0 |
| CC#C/C=C/C=N/C | 54.9 |
| CC#CN1C=CCC1 | 57.1 |
| C#CCC1=C[C@@H]1CN | 97.3 |

## C13H16N10S

| isomer | enthalpy above the lowest of these (kcal/mol) |
| --- | --- |
| N#CN(CCC[C@@H]1C[C@H]2CC[C@@H]12)c1nnsc1/N=N/c1nn[nH]n1 | 0.0 |
| N#CN(CCC[C@@H]1C[C@@H]2CC[C@H]12)c1nnsc1/N=N/c1nn[nH]n1 | 0.9 |